Computed conformers (isolated molecules, atoms numbered as in the SMILES, hydrogens last, machine-learned potential, ±0.004 eV)

**NCc1ccc(N)nn1**

conformer: shape | relative energy (eV)
1: H10-N1-C2-C3 -172°; N1-C2-C3-C4 48°; C5-C6-N7-H16 -166° | 0.000
2: H10-N1-C2-C3 61°; N1-C2-C3-C4 -131°; C5-C6-N7-H16 -166° | 0.021
3: H10-N1-C2-C3 57°; N1-C2-C3-C4 180°; C5-C6-N7-H16 -167° | 0.025

**Nc1ccc(CO)nn1**

1: H10-N1-C2-C3 -32°; C4-C5-C6-O7 180°; C5-C6-O7-H16 0°; hydrogen bond O7-H···N8 1.98 Å | 0.000
2: H10-N1-C2-C3 -166°; C4-C5-C6-O7 5°; C5-C6-O7-H16 -179° | 0.088

**Nc1ccc(Cc2ccccc2)nn1**

1: H15-N1-C2-C3 -32°; C4-C5-C6-C7 63°; C5-C6-C7-C8 -113° | 0.000
2: H15-N1-C2-C3 166°; C4-C5-C6-C7 -72°; C5-C6-C7-C8 -63° | 0.000
3: H15-N1-C2-C3 33°; C4-C5-C6-C7 64°; C5-C6-C7-C8 -115° | 0.001
4: H15-N1-C2-C3 33°; C4-C5-C6-C7 71°; C5-C6-C7-C8 -120° | 0.001

**O=C(O)c1ccc(-c2ccccc2)nn1**

1: O1-C2-O3-H16 180°; O1-C2-C4-C5 0°; C6-C7-C8-C9 27°; hydrogen bond O3-H···N15 1.99 Å | 0.000
2: O1-C2-O3-H16 0°; O1-C2-C4-C5 -1°; C6-C7-C8-C9 -26° | 0.166
3: O1-C2-O3-H16 0°; O1-C2-C4-C5 -179°; C6-C7-C8-C9 26° | 0.241